Computed bond dissociation enthalpies of COC(C)=NCS (isolated molecules, 298.15 K, from a machine-learned potential, ±1.8 kJ/mol)

{"bond": "C-O", "radicals_formed": "methyl radical, [CH3] + CC([O])=NCS", "bond_dissociation_enthalpy_kj_per_mol": 299.3}
{"bond": "C-O", "radicals_formed": "methoxy radical, C[O] + C[C]=NCS", "bond_dissociation_enthalpy_kj_per_mol": 407.8}
{"bond": "C-C", "radicals_formed": "CO[C]=NCS + methyl radical, [CH3]", "bond_dissociation_enthalpy_kj_per_mol": 402.2}
{"bond": "C-N", "radicals_formed": "COC(C)=[N] + [CH2]S", "bond_dissociation_enthalpy_kj_per_mol": 310.5}
{"bond": "C-S", "radicals_formed": "[CH2]N=C(C)OC + sulfanyl radical, [SH]", "bond_dissociation_enthalpy_kj_per_mol": 268.5}
{"bond": "C-H", "radicals_formed": "[CH2]OC(C)=NCS + hydrogen atom, [H]", "bond_dissociation_enthalpy_kj_per_mol": 415.1}
{"bond": "C-H", "radicals_formed": "[CH2]C(=NCS)OC + hydrogen atom, [H]", "bond_dissociation_enthalpy_kj_per_mol": 402.0}
{"bond": "C-H", "radicals_formed": "COC(C)=N[CH]S + hydrogen atom, [H]", "bond_dissociation_enthalpy_kj_per_mol": 355.0}
{"bond": "S-H", "radicals_formed": "COC(C)=NC[S] + hydrogen atom, [H]", "bond_dissociation_enthalpy_kj_per_mol": 365.5}